Calculated positions (Å) and forces (eV/Å, ±0.009), a distorted molecule. Atoms in the order of the SMILES, hydrogens last

CC(C)(C)[C@H](CC=O)CCC(=O)O

Energy above the relaxed shape: 0.990 eV

31
positions, forces
C 0.746 -1.144 -2.029 -0.025 0.001 0.001
C 0.548 0.225 -1.378 -0.338 -0.202 0.008
C 1.651 1.168 -1.867 0.022 0.004 0.088
C -0.789 0.809 -1.838 -0.036 -0.026 0.000
C 0.574 0.140 0.169 1.345 1.270 0.690
C 1.866 -0.465 0.707 0.235 0.090 -0.070
C 2.081 -0.206 2.172 0.023 0.029 -0.001
O 1.356 0.468 2.865 0.019 0.014 0.003
C -0.537 -0.483 0.921 -3.473 -4.458 -5.443
C -1.661 0.328 1.383 -0.134 1.527 1.300
C -2.839 -0.404 1.956 0.124 -0.261 -0.033
O -2.996 -1.597 1.966 0.037 0.033 0.013
O -3.747 0.446 2.483 0.109 0.059 -0.074
H 1.726 -1.561 -1.796 0.022 0.002 0.005
H -0.012 -1.859 -1.709 -0.014 0.013 0.024
H 0.676 -1.053 -3.113 0.001 0.006 -0.003
H 2.649 0.775 -1.674 -0.009 0.008 0.000
H 1.565 1.315 -2.944 -0.023 -0.019 0.027
H 1.568 2.144 -1.386 0.005 -0.006 -0.006
H -1.630 0.174 -1.562 0.026 -0.017 0.018
H -0.797 0.913 -2.923 0.004 0.001 -0.003
H -0.950 1.798 -1.406 0.007 0.020 0.002
H 0.538 1.172 0.533 0.448 0.335 -0.219
H 2.757 -0.083 0.201 0.023 -0.030 0.003
H 1.893 -1.551 0.565 -0.033 -0.005 -0.013
H 2.983 -0.673 2.607 -0.005 0.002 -0.006
H -0.300 -1.292 1.553 0.622 -0.404 1.274
H -1.114 -1.238 0.023 1.414 1.641 2.145
H -1.207 0.914 2.184 -0.529 0.509 0.339
H -2.042 1.047 0.655 0.144 -0.106 -0.052
H -4.458 -0.104 2.832 -0.010 -0.030 -0.015